## Acidities (calculated, isolated molecules, 298.15 K, from a machine-learned potential, ±0.5 kcal/mol)

### O=C(CS)OCC1CC1

{"ion_formed": "O=C(C[S-])OCC1CC1", "atom": "S", "deprotonation_enthalpy_kcal_per_mol": 344.9}
{"ion_formed": "O=C([CH-]S)OCC1CC1", "atom": "C", "deprotonation_enthalpy_kcal_per_mol": 358.3}

### O=C(NCF)NCF

{"ion_formed": "O=C([N-]CF)NCF", "atom": "N", "deprotonation_enthalpy_kcal_per_mol": 346.0}